One bond to hydrogen stretched or pressed: computed positions (Å) and forces (eV/Å, ±0.009); atoms in the order of the SMILES, hydrogens last

| molecule | bond | relaxed length (Å) | length (Å) | force on H, away from its neighbour (eV/Å) | energy above the relaxed shape (eV) |
| --- | --- | --- | --- | --- | --- |
| CC(C)C(=O)CC(=O)CCl | C2–H14 | 1.09 | 1.00 | 3.59 | 0.14 |
| CC(C)(C)/C=C\C(=O)CC(F)(F)F | C3–H17 | 1.09 | 0.96 | 6.36 | 0.37 |

# CC(C)C(=O)CC(=O)CCl

atom x y z Fx Fy Fz
C1 0.93 1.73 0.70 -0.05 0.00 0.07
C2 1.42 0.37 0.19 -1.47 -0.49 3.01
C3 2.42 -0.25 1.16 -0.02 0.00 0.06
C4 0.22 -0.52 -0.01 -0.01 -0.01 0.12
O5 -0.16 -1.30 0.83 -0.02 -0.01 -0.02
C6 -0.50 -0.40 -1.34 -0.01 -0.02 -0.02
C7 -1.83 -1.10 -1.35 0.02 0.02 0.00
O8 -2.09 -1.98 -2.13 -0.01 -0.02 -0.01
C9 -2.87 -0.71 -0.32 -0.01 -0.01 0.01
Cl10 -2.82 1.02 0.12 0.00 0.01 0.01
H11 1.77 2.41 0.83 0.02 0.00 0.00
H12 0.21 2.19 0.02 -0.01 0.00 -0.01
H13 0.44 1.61 1.67 0.00 0.01 0.00
H14 1.86 0.51 -0.70 1.56 0.50 -3.20
H15 1.94 -0.41 2.13 0.01 -0.01 0.00
H16 3.27 0.42 1.30 -0.01 0.00 0.00
H17 2.78 -1.21 0.80 0.00 0.00 0.00
H18 -0.62 0.66 -1.59 0.00 0.00 0.00
H19 0.13 -0.85 -2.12 0.00 0.01 0.00
H20 -3.86 -0.93 -0.71 0.00 0.00 0.00
H21 -2.68 -1.28 0.59 0.00 0.00 0.00

# CC(C)(C)/C=C\C(=O)CC(F)(F)F

atom x y z Fx Fy Fz
C1 -0.31 -0.97 -1.61 0.03 0.01 0.00
C2 0.34 0.42 -1.57 -0.07 -0.11 0.00
C3 -0.69 1.50 -1.91 -2.62 -5.44 0.04
C4 1.46 0.46 -2.62 -0.02 0.00 0.00
C5 0.97 0.72 -0.23 -0.01 0.00 -0.02
C6 0.51 0.61 1.03 0.03 0.01 0.00
C7 -0.83 0.19 1.48 -0.01 0.00 0.02
O8 -1.84 0.23 0.81 0.00 0.00 -0.01
C9 -0.93 -0.26 2.94 -0.02 0.01 0.01
C10 -0.27 -1.59 3.18 0.00 -0.01 0.03
F11 1.06 -1.53 3.05 0.00 0.00 -0.01
F12 -0.70 -2.52 2.32 0.00 -0.01 -0.01
F13 -0.52 -2.04 4.42 0.00 0.01 -0.01
H14 -1.16 -1.03 -0.95 0.00 0.00 0.00
H15 -0.64 -1.17 -2.63 0.00 0.00 0.01
H16 0.42 -1.73 -1.34 0.00 -0.01 0.00
H17 -0.28 2.37 -1.92 2.73 5.74 -0.03
H18 -1.10 1.31 -2.91 -0.05 -0.10 0.01
H19 -1.50 1.50 -1.19 -0.03 -0.11 -0.03
H20 1.05 0.27 -3.61 0.00 0.00 0.01
H21 1.95 1.44 -2.63 0.01 0.00 -0.01
H22 2.21 -0.30 -2.41 0.00 0.02 0.00
H23 2.00 1.07 -0.30 0.01 -0.01 0.01
H24 1.21 0.84 1.83 -0.01 0.00 0.00
H25 -0.47 0.46 3.61 0.00 0.00 0.00
H26 -1.99 -0.37 3.18 0.01 0.00 -0.01